## Effects of one substituent, computed (isolated molecules, 298.15 K, from a machine-learned potential, ±0.02 eV)

### Bond dissociation enthalpy

substituent,molecule,product,bond dissociation enthalpy (eV)
aminomethyl,C=CN1CCC(CN)CC1=O,C=CN1CCC(CN)[CH]C1=O + [H],4.058
amino,C=CN1CCC(N)CC1=O,C=CN1CCC(N)[CH]C1=O + [H],4.088
dimethylamino,C=CN1CCC(N(C)C)CC1=O,C=CN1CCC(N(C)C)[CH]C1=O + [H],4.055
carbamoyl,C=CN1CCC(C(N)=O)CC1=O,C=CN1CCC(C(N)=O)[CH]C1=O + [H],4.031
methylsulfonyl,C=CN1CCC(S(C)(=O)=O)CC1=O,C=CN1CCC(S(C)(=O)=O)[CH]C1=O + [H],4.077

### Hydrolysis of the C(=O)-N bond with O

substituent,molecule,product,reaction enthalpy (eV)
amino,NCNC(=O)CC(=O)OO,NCN + O=C(O)CC(=O)OO,0.428
ethynyl,C#CCNC(=O)CC(=O)OO,C#CCN + O=C(O)CC(=O)OO,0.335
dimethylamino,CN(C)CNC(=O)CC(=O)OO,CN(C)CN + O=C(O)CC(=O)OO,0.378
H,CNC(=O)CC(=O)OO,CN + O=C(O)CC(=O)OO,0.428
phenyl,O=C(CC(=O)OO)NCc1ccccc1,NCc1ccccc1 + O=C(O)CC(=O)OO,0.435

### Proton affinity

substituent,molecule,product,proton affinity (eV)
tert-butyl,COC(=O)c1cc(C(C)(C)C)[nH]n1,COC(=O)c1cc(C(C)(C)C)[nH][nH+]1,9.606
cyclopropyl,COC(=O)c1cc(C2CC2)[nH]n1,COC(=O)c1cc(C2CC2)[nH][nH+]1,9.592
acetoxy,COC(=O)c1cc(OC(C)=O)[nH]n1,COC(=O)c1cc(OC(C)=O)[nH][nH+]1,9.514
carbamoyl,COC(=O)c1cc(C(N)=O)[nH]n1,COC(=O)c1cc(C(N)=O)[nH][nH+]1,9.186
amino,COC(=O)c1cc(N)[nH]n1,COC(=O)c1cc(N)[nH][nH+]1,9.645